Vibrations (calculated, gas phase, harmonic)

**N#CC[C@@H](CC=O)c1ccccc1, C11H11NO**

Frequencies (harmonic, cm-1): 29, 56, 75, 100, 132, 176, 190, 222, 287, 308, 374, 410, 417, 520, 541, 620, 640, 692, 711, 745, 791, 809, 860, 863, 920, 932, 967, 984, 990, 1009, 1020, 1051, 1074, 1099, 1134, 1175, 1204, 1215, 1220, 1242, 1298, 1319, 1336, 1361, 1380, 1412, 1420, 1456, 1482, 1490, 1536, 1632, 1654, 1776, 2294, 2943, 3030, 3062, 3070, 3076, 3124, 3169, 3184, 3192, 3200, 3210
Zero-point energy: 121.4 kcal/mol
Entropy at 298.15 K (vibrations below 60 cm^-1 counted as 60): 457.1 J/(mol K)
Rotational constants (GHz): 1.334, 0.528, 0.446

**CC(=O)[C@@H]1CCN(CO)C1, C7H13NO2**

Frequencies (harmonic, cm-1): 40, 48, 86, 116, 164, 188, 274, 294, 339, 369, 400, 457, 561, 583, 632, 659, 765, 878, 928, 941, 967, 987, 992, 1040, 1052, 1093, 1110, 1112, 1167, 1194, 1206, 1216, 1256, 1260, 1287, 1313, 1336, 1359, 1366, 1391, 1395, 1402, 1446, 1473, 1486, 1494, 1511, 1522, 1534, 1774, 2921, 2946, 2978, 3041, 3042, 3063, 3081, 3098, 3112, 3120, 3139, 3163, 3821
Zero-point energy: 125.8 kcal/mol
Entropy at 298.15 K (vibrations below 60 cm^-1 counted as 60): 426.3 J/(mol K)
Rotational constants (GHz): 2.494, 0.778, 0.655

**CCOC(=O)c1ccc(C(=O)OC)cc1, C11H12O4**

Frequencies (harmonic, cm-1): 26, 55, 59, 81, 83, 115, 151, 153, 169, 254, 256, 265, 286, 336, 372, 414, 445, 469, 504, 520, 640, 690, 718, 743, 809, 819, 834, 870, 872, 896, 904, 1000, 1007, 1010, 1039, 1062, 1120, 1142, 1146, 1155, 1187, 1189, 1194, 1226, 1306, 1307, 1325, 1336, 1341, 1405, 1435, 1437, 1480, 1496, 1496, 1508, 1508, 1528, 1546, 1622, 1663, 1775, 1782, 3054, 3067, 3070, 3114, 3135, 3143, 3150, 3182, 3210, 3211, 3226, 3227
Zero-point energy: 134.9 kcal/mol
Entropy at 298.15 K (vibrations below 60 cm^-1 counted as 60): 512.2 J/(mol K)
Rotational constants (GHz): 2.062, 0.227, 0.205

**CC(C)CC(=O)SCS(C)(=O)=O, C7H14O3S2**

Frequencies (harmonic, cm-1): 27, 40, 51, 66, 100, 145, 176, 200, 212, 230, 253, 261, 298, 319, 354, 377, 402, 422, 450, 506, 512, 553, 685, 762, 770, 795, 840, 859, 889, 936, 970, 974, 982, 987, 1039, 1126, 1148, 1170, 1189, 1205, 1242, 1255, 1318, 1352, 1373, 1380, 1395, 1402, 1409, 1425, 1453, 1463, 1465, 1493, 1502, 1513, 1517, 1750, 3029, 3030, 3031, 3056, 3064, 3074, 3080, 3102, 3108, 3115, 3117, 3151, 3170, 3182
Zero-point energy: 131.9 kcal/mol
Entropy at 298.15 K (vibrations below 60 cm^-1 counted as 60): 508.3 J/(mol K)
Rotational constants (GHz): 1.611, 0.341, 0.324

**CC(=O)N[C@@H]1CCOCS1, C6H11NO2S**

Frequencies (harmonic, cm-1): 41, 59, 85, 120, 188, 219, 261, 348, 392, 396, 433, 451, 504, 577, 625, 678, 712, 753, 855, 882, 964, 974, 994, 1027, 1040, 1060, 1096, 1132, 1150, 1229, 1249, 1270, 1310, 1327, 1348, 1357, 1390, 1405, 1420, 1477, 1478, 1480, 1490, 1506, 1516, 1747, 3006, 3007, 3058, 3060, 3071, 3116, 3124, 3132, 3140, 3153, 3634
Zero-point energy: 109.4 kcal/mol
Entropy at 298.15 K (vibrations below 60 cm^-1 counted as 60): 424.8 J/(mol K)
Rotational constants (GHz): 2.059, 0.728, 0.662

**CC(=O)C[C@@H]1C(=O)OC[C@H]1c1ccc(C)cc1, C14H16O3**

Frequencies (harmonic, cm-1): 15, 31, 35, 45, 66, 94, 117, 127, 159, 171, 213, 242, 280, 291, 346, 364, 414, 415, 459, 502, 535, 554, 570, 627, 653, 679, 732, 739, 781, 784, 810, 832, 855, 875, 904, 954, 964, 984, 986, 1008, 1039, 1045, 1055, 1065, 1072, 1094, 1131, 1148, 1186, 1196, 1204, 1212, 1234, 1243, 1259, 1278, 1319, 1328, 1340, 1373, 1379, 1386, 1408, 1415, 1418, 1446, 1452, 1475, 1487, 1497, 1502, 1528, 1557, 1623, 1666, 1777, 1844, 3027, 3037, 3040, 3045, 3056, 3083, 3104, 3107, 3117, 3129, 3139, 3162, 3165, 3167, 3180, 3184
Zero-point energy: 171.0 kcal/mol
Entropy at 298.15 K (vibrations below 60 cm^-1 counted as 60): 546.7 J/(mol K)
Rotational constants (GHz): 0.856, 0.268, 0.230